A relaxed molecule, calculated positions (Å). Atoms in the order of the SMILES, hydrogens last

**C=CC/C=N/CC1CCC1**

Bonds of each atom but hydrogen, with their lengths:
C1: C2 1.331, H11 1.082, H12 1.080
C2: C1 1.331, C3 1.501, H13 1.084
C3: C2 1.501, C4 1.500, H14 1.092, H15 1.091
C4: C3 1.500, N5 1.268, H16 1.098
N5: C4 1.268, C6 1.451
C6: N5 1.451, C7 1.512, H17 1.092, H18 1.100
C7: C6 1.512, C8 1.546, C10 1.544, H19 1.090
C8: C7 1.546, C9 1.544, H20 1.088, H21 1.090
C9: C8 1.544, C10 1.544, H22 1.088, H23 1.088
C10: C7 1.544, C9 1.544, H24 1.090, H25 1.088

Double bonds: C1=C2, C4=N5

C4=N5 E: C3 and C6 on opposite sides

25
C=CC/C=N/CC1CCC1
C -4.224 -0.385 -0.921
C -2.984 -0.037 -1.256
C -2.378 1.307 -0.974
C -1.220 1.186 -0.028
N -0.035 1.467 -0.381
C 1.015 1.255 0.598
C 1.935 0.149 0.133
C 1.383 -1.295 0.118
C 2.761 -1.776 0.623
C 3.042 -0.333 1.096
H -4.885 0.313 -0.424
H -4.613 -1.368 -1.141
H -2.340 -0.754 -1.752
H -3.138 1.958 -0.536
H -2.010 1.768 -1.892
H -1.448 0.822 0.982
H 1.579 2.185 0.696
H 0.607 0.997 1.586
H 2.353 0.404 -0.841
H 1.013 -1.690 -0.826
H 0.614 -1.420 0.881
H 2.780 -2.568 1.369
H 3.410 -2.055 -0.205
H 2.740 -0.193 2.134
H 4.045 0.066 0.961